Geometry (computed, isolated molecules, Å, at the energy minimum):

41
C14H17N3O5S2
C 0.243 -0.486 -2.502
H 0.680 4.066 2.415
C -1.599 -1.878 0.683
O 0.031 1.520 -3.280
H -1.910 -0.223 1.996
H -2.297 0.109 0.312
O 1.052 -1.589 1.821
C 0.507 -1.917 -0.423
C -1.125 -0.346 -2.859
C -1.584 -0.390 0.969
N 0.930 0.604 -2.754
H 2.436 -0.420 2.819
N 0.464 -3.815 -3.301
H 1.497 -1.576 3.777
C 0.944 -1.661 -1.883
N -2.260 1.696 -3.841
H 2.652 0.426 1.007
C -0.188 0.233 0.748
C -0.231 3.741 2.913
H -1.924 -1.057 -2.780
H 1.104 1.735 1.632
C 2.270 -0.225 0.225
C 0.921 -0.828 0.603
H -0.194 0.797 -0.189
O -2.025 2.833 -4.210
C 0.670 -2.868 -2.673
C 1.451 -0.865 2.957
H 2.016 -1.480 -1.930
H 1.010 -2.831 -0.088
O -3.341 1.127 -3.855
H 3.002 -1.020 0.076
H 2.195 0.372 -0.681
C -1.157 0.920 -3.325
H -1.165 -2.448 1.504
H -0.899 4.591 3.024
H -2.610 -2.233 0.500
C 0.157 1.242 1.849
S 0.267 0.413 3.462
O -0.882 -2.135 -0.521
H 0.000 3.336 3.895
S -1.107 2.528 1.910
SMILES: CS[C@H]1SCO[C@]2(C)[C@H]1CCO[C@H]2[C@@H](C#N)c1cc([N+](=O)[O-])on1

41
C14H17N3O5S2
H 1.176 3.100 -0.196
O 4.872 -3.561 -0.069
C 2.929 -1.841 -1.215
H 3.701 -1.164 -0.902
C 2.912 -3.187 -1.122
H -3.242 -0.957 -1.144
O 1.809 -3.726 -1.633
C -3.408 1.437 3.952
S -2.389 2.359 2.789
O 0.461 1.897 -1.709
C 0.786 0.697 -1.062
H -2.331 -1.496 0.281
H -2.824 0.665 4.448
N 1.023 -2.681 -2.107
C -0.337 0.201 -0.121
H -1.067 3.503 0.784
H 0.136 -1.904 0.127
H -4.264 0.997 3.447
H -0.467 -1.152 1.592
O -1.399 -0.167 -0.997
O 3.654 -5.284 -0.627
C -0.930 2.687 0.072
C 0.269 2.967 -0.800
H -1.776 0.142 2.282
S -3.405 0.634 0.600
C -1.977 1.013 1.659
H -3.758 2.152 4.693
H 1.166 -0.809 1.064
N 3.888 -4.091 -0.563
C -2.557 -0.643 -0.362
H 0.127 3.856 -1.409
H 1.690 0.836 -0.451
N 2.860 0.872 -3.818
C 1.684 -1.578 -1.850
C 0.150 -0.989 0.712
H -1.822 2.631 -0.551
C 1.096 -0.256 -2.237
C -0.742 1.371 0.822
H 0.089 1.491 1.528
H 0.164 -0.431 -2.772
C 2.051 0.407 -3.136
SMILES: CS[C@H]1SCO[C@]2(C)[C@H]1CCO[C@@H]2[C@@H](C#N)c1cc([N+](=O)[O-])on1

41
C14H17N3O5S2
H -0.486 1.244 -3.361
H -0.814 -1.633 -2.330
C 0.333 0.892 -2.739
H -0.167 -1.856 0.642
H 2.030 0.693 -0.905
S -2.659 2.305 -1.907
H -4.367 1.499 0.195
O -0.203 2.194 -0.796
H -3.588 0.092 0.980
H 1.941 -2.118 2.055
H -1.617 0.114 0.021
C -2.549 0.486 -1.860
O 4.166 -3.356 3.204
C 0.110 -1.908 -0.416
H -1.934 -2.054 -1.037
C 2.387 0.070 1.671
C -4.346 0.413 0.269
H 1.343 1.772 1.007
N -0.966 0.267 2.442
O 4.400 -0.003 2.455
C 1.124 0.259 -0.478
H -1.467 3.724 -0.459
S -4.104 -0.304 -1.363
H 0.666 -0.085 -3.085
N 4.685 -2.252 3.134
H -5.317 0.061 0.610
C 3.861 -1.215 2.561
C -0.014 0.444 1.810
H -2.424 0.166 -2.895
C -1.517 2.643 -0.556
O 5.808 -1.947 3.492
C -0.072 0.844 -1.269
O 1.278 -1.127 -0.665
C 2.597 -1.270 2.093
H 1.158 1.596 -2.844
N 3.441 0.822 1.884
H -1.912 2.221 0.370
C -1.348 0.013 -1.029
C 1.192 0.692 1.014
C -1.050 -1.464 -1.278
H 0.403 -2.931 -0.640
SMILES: CS[C@H]1SCO[C@]2(C)[C@@H]1CCO[C@@H]2[C@@H](C#N)c1cc([N+](=O)[O-])on1

53
C15H30N4O4
H -3.235 0.902 3.673
C -0.437 0.162 1.012
H 0.379 -2.203 -1.000
H 1.055 1.446 -4.904
H 1.752 0.473 -0.805
C 0.757 0.856 1.681
H 2.628 -3.157 -1.672
C 3.444 -1.330 -2.374
H -1.581 1.546 2.260
C -1.777 0.787 1.499
H -1.822 -2.098 2.929
H 0.428 -1.677 1.862
C -5.164 -0.302 4.855
H -3.126 -0.899 1.385
H 3.115 1.930 -5.970
C -4.320 -0.825 3.719
H -1.289 -0.494 -2.007
H -0.492 1.348 -0.743
H 1.691 -2.427 -2.944
H 1.773 2.798 3.024
C 2.000 1.319 -4.373
C -0.365 0.278 -0.515
H 4.093 -1.208 -1.506
H 1.682 0.324 1.448
O -4.429 -1.966 3.305
C 2.247 -2.201 -2.034
C -0.536 -1.293 1.531
H -5.103 -1.003 5.684
O 3.099 -0.003 -2.773
C 0.939 -0.138 -1.208
H 3.951 1.084 -4.857
H 1.736 -1.704 -0.004
H -4.863 0.688 5.190
C 1.897 0.085 -3.504
C 0.945 2.323 1.332
N -3.455 0.067 3.161
H -0.925 -1.940 0.741
H 0.609 0.768 2.762
C -2.539 -0.364 2.137
N 3.066 1.139 -5.345
H 0.411 1.152 -2.655
H 1.805 -0.786 -4.155
O -1.464 -0.433 -1.059
H 1.254 2.442 0.294
O 1.983 2.918 2.096
N -1.458 -1.191 2.661
H 0.008 2.875 1.459
H -6.199 -0.264 4.524
C 1.293 -1.611 -0.997
N 0.719 0.184 -2.630
H -2.342 1.246 0.690
H 2.138 2.182 -3.708
H 4.024 -1.805 -3.171
SMILES: CC(=O)N[C@H]1C[C@](CCO)([C@H](O)[C@H]2CCCO[C@H](CN)N2)CN1

53
C15H30N4O4
H 2.538 1.975 5.927
C 3.402 -0.755 0.742
C 1.239 1.442 1.325
H -0.694 -0.718 0.964
H 0.824 1.508 -1.468
H -0.276 -0.713 -4.005
H 2.294 1.676 1.481
H 0.690 -1.809 0.750
N -3.159 -3.077 -1.245
H 3.591 -0.091 1.587
H -4.111 -1.235 -1.029
C 2.455 -0.118 -0.263
H 2.238 1.669 3.737
H -0.736 1.754 -4.600
C -2.581 -1.040 -2.477
C -3.694 -1.848 -1.827
C -0.225 -0.345 -1.875
C 0.771 1.078 5.025
H -2.467 0.054 -4.852
N 1.278 1.382 3.799
H 0.479 -1.174 -1.773
C -1.105 1.254 -3.701
H 0.888 0.472 -3.471
H -1.517 -1.631 -0.901
H -3.020 -3.781 -1.957
H 1.715 0.730 6.893
C 0.215 0.795 -0.901
N -1.565 -0.802 -1.480
C -0.139 0.131 -3.324
C 1.084 0.310 0.276
O -0.921 1.492 -0.442
O 4.626 -1.136 0.121
H 0.995 2.326 6.723
O -0.282 0.477 5.158
H -3.807 -3.465 -0.575
C 0.640 0.878 2.609
H -2.195 -1.585 -3.354
H 5.039 -0.345 -0.229
H 2.943 0.769 -0.685
O -3.172 0.156 -2.922
C -2.507 0.763 -4.016
H -3.142 1.597 -4.310
H 2.340 -0.828 -1.086
C 1.572 1.561 6.207
H 0.240 -1.053 3.125
H 2.979 -1.670 1.149
C 0.393 -0.811 1.077
H -1.148 2.000 -2.905
H -4.474 -2.006 -2.574
H -0.420 1.141 2.680
N 0.818 -0.564 2.452
H 0.725 2.349 1.019
H -1.654 0.864 -0.580
SMILES: CC(=O)N[C@H]1C[C@](CCO)([C@H](O)[C@@H]2CCCO[C@H](CN)N2)CN1